Conformers (computed, gas phase, atoms numbered as in the SMILES, hydrogens last, ±0.4 kJ/mol)

CC(C)(C)[C@H]1CC[C@@H]2SCN[C@H](S(=O)(=O)Nc3ccccc3N)[C@H]12

| conformer | shape | relative energy (kJ/mol) |
| --- | --- | --- |
| 1 | C1-C2-C5-C6 58°; N11-C12-S13-O14 152°; C12-S13-N16-C17 -90°; S13-N16-C17-C18 -56°; C21-C22-N23-H49 -23°; C7 on C8 axial; S13 on C12 axial; C5 on C24 equatorial | 0.0 |
| 2 | C1-C2-C5-C6 174°; N11-C12-S13-O14 159°; C12-S13-N16-C17 58°; S13-N16-C17-C18 26°; C21-C22-N23-H49 124° | 0.1 |
| 3 | C1-C2-C5-C6 174°; N11-C12-S13-O14 -59°; C12-S13-N16-C17 55°; S13-N16-C17-C18 30°; C21-C22-N23-H49 123° | 0.3 |
| 4 | C1-C2-C5-C6 -65°; N11-C12-S13-O14 170°; C12-S13-N16-C17 84°; S13-N16-C17-C18 -102°; C21-C22-N23-H49 9°; C7 on C8 axial; S13 on C12 axial; C5 on C24 equatorial; hydrogen bond N23-H···O14 2.23 Å | 2.2 |
| 5 | C1-C2-C5-C6 -64°; N11-C12-S13-O14 -55°; C12-S13-N16-C17 -131°; S13-N16-C17-C18 -81°; C21-C22-N23-H49 154°; hydrogen bond N23-H···N11 2.06 Å | 5.8 |

CC(C)(C)[C@H]1CCC[C@@H](Br)CC1

| conformer | shape | relative energy (kJ/mol) |
| --- | --- | --- |
| 1 | C1-C2-C5-C6 67° | 0.0 |
| 2 | C1-C2-C5-C6 48° | 0.5 |
| 3 | C1-C2-C5-C6 -175° | 9.0 |